## Electron affinities of radicals (calculated, gas phase, 298.15 K, ±2 kJ/mol)

radical: anion, electron affinity (kJ/mol)
COC(=O)[C]1COC(CO)C1: COC(=O)[C-]1COC(CO)C1, 176
[CH2]C(=O)NCC(OC)(OC)c1ccncc1: [CH2-]C(=O)NCC(OC)(OC)c1ccncc1, 182
CC(C[CH]S(C)(=O)=O)C1CC1: CC(C[CH-]S(C)(=O)=O)C1CC1, 186
[CH2]C(=O)C=CCC: [CH2-]C(=O)C=CCC, 187
[CH2]S(=O)(=O)CCC(C)C1CC1: [CH2-]S(=O)(=O)CCC(C)C1CC1, 214
[CH2]C(=O)OCC(=O)OO: [CH2-]C(=O)OCC(=O)OO, 215
COC(=O)C1COC(C[O])C1: COC(=O)C1COC(C[O-])C1, 216
[CH2]S(=O)(=O)c1nc(CC)cc(C(C)C)n1: [CH2-]S(=O)(=O)c1nc(CC)cc(C(C)C)n1, 220
CC(=O)O[CH]C(=O)OO: CC(=O)O[CH-]C(=O)OO, 226
[CH2]S(=O)(=O)CC(=O)CBr: [CH2-]S(=O)(=O)CC(=O)CBr, 265
CC(=O)OCC(=O)O[O]: CC(=O)OCC(=O)O[O-], 268
CS(=O)(=O)CC(=O)[CH]Br: CS(=O)(=O)CC(=O)[CH-]Br, 273
COC(C[N]C(C)=O)(OC)c1ccncc1: COC(C[N-]C(C)=O)(OC)c1ccncc1, 290
C=CC(OC=CC([NH])=O)c1ccc([N+](=O)[O-])cc1: C=CC(OC=CC([NH-])=O)c1ccc([N+](=O)[O-])cc1, 299
CS(=O)(=O)[CH]C(=O)CBr: CS(=O)(=O)[CH-]C(=O)CBr, 334